Calculated conformers (gas phase, atoms numbered as in the SMILES, hydrogens last, machine-learned potential, ±0.4 kJ/mol):

C#CC[C@@H]1CCC=C1C

conformer: shape, ΔE (kJ/mol)
1: C2-C3-C4-C5 62°, 0.0
2: C2-C3-C4-C5 -61°, 0.8
3: C2-C3-C4-C5 -168°, 2.7

C#CC[C@@H]1CCC=C1C=C

1: C2-C3-C4-C5 -70°; C7-C8-C9-C10 178°, 0.0
2: C2-C3-C4-C5 55°; C7-C8-C9-C10 175°, 2.5
3: C2-C3-C4-C5 -178°; C7-C8-C9-C10 173°, 10.0
4: C2-C3-C4-C5 -63°; C7-C8-C9-C10 -38°, 12.5

C#CC[C@@H]1CCC=C1CN

1: C2-C3-C4-C5 61°; C7-C8-C9-N10 124°; C8-C9-N10-H22 176°, 0.0
2: C2-C3-C4-C5 -168°; C7-C8-C9-N10 112°; C8-C9-N10-H22 -51°, 2.1
3: C2-C3-C4-C5 -61°; C7-C8-C9-N10 125°; C8-C9-N10-H22 -65°, 2.2
4: C2-C3-C4-C5 58°; C7-C8-C9-N10 131°; C8-C9-N10-H22 -67°, 3.0
5: C2-C3-C4-C5 59°; C7-C8-C9-N10 -117°; C8-C9-N10-H22 177°, 3.4

C#CC[C@@H]1CCC=C1O

1: C2-C3-C4-C5 -177°; C7-C8-O9-H19 -178°, 0.0
2: C2-C3-C4-C5 54°; C7-C8-O9-H19 -2°, 3.7